Calculated enthalpies of isomers of C11H15ClN4O2 (gas phase, 298.15 K, machine-learned potential, ±0.012 eV):

isomer	ΔH relative to the lowest isomer listed (eV)
C[C@]1(OCc2cnncc2CCC(N)=O)N[C@@H]1Cl	0.000
C[C@]1(OCc2cnncc2CCC(N)=O)N[C@H]1Cl	0.061